Calculated conformers (gas phase, atoms numbered as in the SMILES, hydrogens last, ±0.4 kJ/mol)

CC(=O)Nc1cnc(C#C/C=C\[C@@H]2CCCNC2)cn1:

conformer,shape,energy above the lowest (kJ/mol)
1,C1-C2-N4-C5 176°; C2-N4-C5-C6 2°; C11-C12-C13-C14 -121°; C12 on C13 equatorial,0.00
2,C1-C2-N4-C5 -178°; C2-N4-C5-C6 -2°; C11-C12-C13-C14 61°; C12 on C13 equatorial,7.86
3,C1-C2-N4-C5 -179°; C2-N4-C5-C6 -1°; C11-C12-C13-C14 10°; C12 on C13 equatorial,13.71
4,C1-C2-N4-C5 -1°; C2-N4-C5-C6 179°; C11-C12-C13-C14 -129°; C12 on C13 equatorial,14.26
5,C1-C2-N4-C5 4°; C2-N4-C5-C6 -31°; C11-C12-C13-C14 -127°; C12 on C13 equatorial,18.55

CC(=O)Nc1cnc(C#N)cc1C:

conformer,shape,energy above the lowest (kJ/mol)
1,C1-C2-N4-C5 -178°; C2-N4-C5-C6 -1°,0.00
2,C1-C2-N4-C5 -176°; C2-N4-C5-C6 122°,1.32
3,C1-C2-N4-C5 0°; C2-N4-C5-C6 -45°,9.71
4,C1-C2-N4-C5 6°; C2-N4-C5-C6 113°,14.22

CC(=O)Nc1cnc(C(=O)c2cccc3[nH]cnc23)cc1F:

conformer,shape,energy above the lowest (kJ/mol)
1,C1-C2-N4-C5 -177°; C2-N4-C5-C6 2°; N7-C8-C9-O10 153°; C8-C9-C11-C12 137°,0.00
2,C1-C2-N4-C5 177°; C2-N4-C5-C6 -1°; N7-C8-C9-O10 152°; C8-C9-C11-C12 139°,0.03
3,C1-C2-N4-C5 -180°; C2-N4-C5-C6 -2°; N7-C8-C9-O10 -152°; C8-C9-C11-C12 -139°,0.04
4,C1-C2-N4-C5 177°; C2-N4-C5-C6 1°; N7-C8-C9-O10 167°; C8-C9-C11-C12 -47°,8.92
5,C1-C2-N4-C5 -179°; C2-N4-C5-C6 3°; N7-C8-C9-O10 170°; C8-C9-C11-C12 -48°,9.06

CC(=O)Nc1cnc(CC(=O)[C@@H]2SCOC[C@@H]2S(C)(=O)=O)cn1:

conformer,shape,energy above the lowest (kJ/mol)
1,C1-C2-N4-C5 -174°; C2-N4-C5-C6 -27°; N7-C8-C9-C10 83°; C8-C9-C10-O11 104°; C9-C10-C12-S13 -94°; C10 on C12 axial; S18 on C17 equatorial,0.00
2,C1-C2-N4-C5 177°; C2-N4-C5-C6 3°; N7-C8-C9-C10 118°; C8-C9-C10-O11 -8°; C9-C10-C12-S13 3°; C10 on C12 equatorial; S18 on C17 axial,14.86
3,C1-C2-N4-C5 0°; C2-N4-C5-C6 -171°; N7-C8-C9-C10 84°; C8-C9-C10-O11 105°; C9-C10-C12-S13 -93°; C10 on C12 axial; S18 on C17 equatorial,20.33
4,C1-C2-N4-C5 177°; C2-N4-C5-C6 -1°; N7-C8-C9-C10 97°; C8-C9-C10-O11 -8°; C9-C10-C12-S13 -12°; C10 on C12 equatorial; S18 on C17 axial,24.29
5,C1-C2-N4-C5 178°; C2-N4-C5-C6 -1°; N7-C8-C9-C10 -127°; C8-C9-C10-O11 0°; C9-C10-C12-S13 59°; C10 on C12 axial; S18 on C17 equatorial,30.47

CC(=O)Nc1cnc(Cl)c(S(=O)(=O)Nc2c(O)coc2B(O)O)n1:

conformer,shape,energy above the lowest (kJ/mol)
1,C1-C2-N4-C5 -177°; C2-N4-C5-C6 -4°; C8-C10-S11-O12 73°; C10-S11-N14-C15 65°; S11-N14-C15-C16 58°; hydrogen bond N14-H···O22 2.22 Å; hydrogen bond O17-H···O13 1.83 Å,0.00
2,C1-C2-N4-C5 -180°; C2-N4-C5-C6 5°; C8-C10-S11-O12 161°; C10-S11-N14-C15 65°; S11-N14-C15-C16 68°; hydrogen bond N14-H···O22 2.25 Å; hydrogen bond O17-H···O13 1.89 Å,26.62
3,C1-C2-N4-C5 177°; C2-N4-C5-C6 133°; C8-C10-S11-O12 59°; C10-S11-N14-C15 -69°; S11-N14-C15-C16 -58°; hydrogen bond N14-H···O22 2.01 Å; hydrogen bond O17-H···O12 1.84 Å; hydrogen bond O22-H···O3 1.99 Å,27.11
4,C1-C2-N4-C5 -178°; C2-N4-C5-C6 2°; C8-C10-S11-O12 -169°; C10-S11-N14-C15 -99°; S11-N14-C15-C16 59°; hydrogen bond N14-H···O22 2.29 Å,32.52
5,C1-C2-N4-C5 -2°; C2-N4-C5-C6 176°; C8-C10-S11-O12 69°; C10-S11-N14-C15 70°; S11-N14-C15-C16 2°; hydrogen bond N14-H···O23 2.08 Å; hydrogen bond O17-H···O13 1.83 Å,37.63

CC(=O)Nc1cnc(N(C)C[C@@H](F)CN)c2nc([N+](=O)[O-])[nH]c12:

conformer,shape,energy above the lowest (kJ/mol)
1,C1-C2-N4-C5 -179°; C2-N4-C5-C6 169°; N7-C8-N9-C10 -3°; C8-N9-C11-C12 97°; N9-C11-C12-F13 64°; hydrogen bond N22-H···O3 1.84 Å,0.00
2,C1-C2-N4-C5 -177°; C2-N4-C5-C6 177°; N7-C8-N9-C10 -6°; C8-N9-C11-C12 75°; N9-C11-C12-F13 72°; hydrogen bond N22-H···O3 1.83 Å,3.13
3,C1-C2-N4-C5 -176°; C2-N4-C5-C6 159°; N7-C8-N9-C10 172°; C8-N9-C11-C12 81°; N9-C11-C12-F13 63°; hydrogen bond N22-H···O3 1.89 Å,6.54
4,C1-C2-N4-C5 -176°; C2-N4-C5-C6 165°; N7-C8-N9-C10 -179°; C8-N9-C11-C12 103°; N9-C11-C12-F13 169°; hydrogen bond N22-H···O3 1.85 Å,11.28
5,C1-C2-N4-C5 -178°; C2-N4-C5-C6 171°; N7-C8-N9-C10 170°; C8-N9-C11-C12 82°; N9-C11-C12-F13 62°; hydrogen bond N22-H···O3 1.85 Å,11.90